**Computed geometry and vibrations (gas phase, Å, at the energy minimum)**

**COc1ccc(/N=C\C=C/c2ccccc2)cc1, C16H15NO**

33
COc1ccc(/N=C\C=C/c2ccccc2)cc1 C16H15NO
C 0.6015 -5.5511 2.1227
O -0.1468 -4.6452 2.9073
C -0.4790 -3.4598 2.3262
C -1.2193 -2.5804 3.1210
C -1.6245 -1.3596 2.6175
C -1.2653 -0.9672 1.3228
N -1.7439 0.2681 0.8409
C -0.9368 1.0956 0.2853
C 0.5208 1.0073 0.2265
C 1.3069 1.7798 -0.5475
C 0.8755 2.7172 -1.5914
C -0.2242 2.4665 -2.4192
C -0.6012 3.3840 -3.3926
C 0.1169 4.5627 -3.5601
C 1.2279 4.8122 -2.7600
C 1.6085 3.8925 -1.7928
C -0.5365 -1.8519 0.5350
C -0.1466 -3.0987 1.0254
H 1.5622 -5.1216 1.8322
H 0.7688 -6.4220 2.7473
H 0.0524 -5.8464 1.2268
H -1.4786 -2.8845 4.1249
H -2.2194 -0.6870 3.2189
H -1.3854 1.9994 -0.1175
H 0.9913 0.3222 0.9201
H 2.3782 1.7217 -0.3896
H -0.7671 1.5370 -2.3200
H -1.4503 3.1722 -4.0268
H -0.1775 5.2749 -4.3176
H 1.7986 5.7204 -2.8929
H 2.4752 4.0865 -1.1743
H -0.2882 -1.5782 -0.4816
H 0.4059 -3.7666 0.3829

Frequencies (harmonic, cm-1): 21, 34, 40, 61, 92, 101, 156, 197, 206, 250, 263, 306, 339, 374, 414, 418, 424, 453, 500, 519, 523, 592, 621, 628, 651, 699, 712, 730, 751, 772, 799, 819, 825, 843, 856, 862, 938, 941, 974, 978, 994, 1001, 1009, 1017, 1028, 1049, 1083, 1088, 1107, 1122, 1174, 1183, 1184, 1201, 1209, 1213, 1220, 1251, 1279, 1327, 1329, 1332, 1358, 1391, 1446, 1450, 1479, 1481, 1506, 1518, 1530, 1543, 1618, 1623, 1637, 1652, 1656, 1671, 3019, 3086, 3129, 3149, 3156, 3176, 3180, 3183, 3185, 3192, 3194, 3200, 3209, 3210, 3218
Zero-point energy: 168.9 kcal/mol
Entropy at 298.15 K (vibrations below 60 cm^-1 counted as 60): 527.5 J/(mol K)
Rotational constants (GHz): 1.368, 0.142, 0.138

**CP(C)/C=C/C=N, C5H10NP**

17
CP(C)/C=C/C=N C5H10NP
C -1.1564 2.1067 -0.1127
P 0.3768 1.2050 -0.5801
C -0.0956 0.7379 -2.2950
C 0.0251 -0.3761 0.2412
C 0.9025 -0.9766 1.0575
C 0.6200 -2.2492 1.7228
N 1.4003 -2.8810 2.5118
H -2.0542 1.5218 -0.3172
H -1.1255 2.3558 0.9465
H -1.2045 3.0367 -0.6787
H -1.0718 0.2523 -2.3324
H -0.1250 1.6372 -2.9097
H 0.6539 0.0671 -2.7112
H -0.9370 -0.8572 0.0657
H 1.8690 -0.5207 1.2506
H -0.3539 -2.6919 1.5184
H 2.2761 -2.3679 2.6223

Frequencies (harmonic, cm-1): 39, 123, 142, 148, 199, 210, 239, 289, 330, 353, 526, 688, 723, 740, 800, 831, 879, 904, 928, 969, 996, 1085, 1127, 1192, 1288, 1312, 1316, 1332, 1423, 1467, 1467, 1477, 1482, 1620, 1675, 3026, 3028, 3093, 3103, 3115, 3115, 3131, 3132, 3143, 3423
Zero-point energy: 88.1 kcal/mol
Entropy at 298.15 K (vibrations below 60 cm^-1 counted as 60): 396.0 J/(mol K)
Rotational constants (GHz): 5.418, 0.878, 0.825

**CP(C)/C=C\C=N, C5H10NP**

17
CP(C)/C=C\C=N C5H10NP
C -0.5397 0.8730 2.0520
P -0.3384 -0.4656 0.8080
C 1.1255 -1.3023 1.5402
C 0.5333 0.5026 -0.4649
C 0.1953 0.5710 -1.7629
C -0.9354 -0.1280 -2.3690
N -1.1633 0.0109 -3.6200
H -0.8878 0.4387 2.9887
H 0.3973 1.4019 2.2332
H -1.2890 1.5832 1.7068
H 1.4887 -2.0698 0.8590
H 1.9323 -0.5971 1.7464
H 0.8310 -1.7847 2.4717
H 1.4000 1.0726 -0.1354
H 0.7736 1.1771 -2.4510
H -1.5448 -0.7488 -1.7121
H -1.9785 -0.5347 -3.8907

Frequencies (harmonic, cm-1): 30, 141, 148, 176, 206, 215, 229, 283, 375, 391, 633, 688, 698, 725, 726, 830, 867, 895, 926, 970, 1014, 1034, 1112, 1180, 1279, 1316, 1329, 1361, 1424, 1467, 1467, 1477, 1482, 1610, 1677, 3025, 3027, 3086, 3103, 3114, 3114, 3131, 3132, 3166, 3470
Zero-point energy: 88.3 kcal/mol
Entropy at 298.15 K (vibrations below 60 cm^-1 counted as 60): 390.8 J/(mol K)
Rotational constants (GHz): 4.664, 1.021, 0.978